Acidities (computed, gas phase, 298.15 K, machine-learned potential, ±0.5 kcal/mol)

NC(=O)c1cc(N)nc(F)n1

| ion formed | atom | deprotonation enthalpy (kcal/mol) |
| --- | --- | --- |
| [NH-]c1cc(C(N)=O)nc(F)n1 | N | 340.3 |
| [NH-]C(=O)c1cc(N)nc(F)n1 | N | 355.5 |

C=CC=C(C(=O)Oc1ccccc1)S(C)=O

| ion formed | atom | deprotonation enthalpy (kcal/mol) |
| --- | --- | --- |
| C=CC=C(C(=O)Oc1ccccc1)S([CH2-])=O | C | 363.3 |

ON=Cc1nnc(O)o1

| ion formed | atom | deprotonation enthalpy (kcal/mol) |
| --- | --- | --- |
| [O-]c1nnc(C=NO)o1 | O | 311.8 |
| [O-]N=Cc1nnc(O)o1 | O | 342.9 |

N#Cc1ccc(NC(=S)NS)cc1

| ion formed | atom | deprotonation enthalpy (kcal/mol) |
| --- | --- | --- |
| N#Cc1ccc(NC(=S)N[S-])cc1 | S | 314.1 |
| N#Cc1ccc(NC(=S)[N-]S)cc1 | N | 319.4 |
| N#Cc1ccc([N-]C(=S)NS)cc1 | N | 324.5 |